Isomers of C10H12N2O, calculated (gas phase, 298.15 K, machine-learned potential, ±1 kJ/mol)

{"isomer": "Nc1ccc(C/N=C/[C@@H]2CO2)cc1", "delta_h_relative_to_the_lowest_isomer_listed_kj_per_mol": 0}
{"isomer": "Nc1ccc(C/N=C\\[C@@H]2CO2)cc1", "delta_h_relative_to_the_lowest_isomer_listed_kj_per_mol": 15}